Reaction enthalpies from bond strengths, computed (isolated molecules, 298.15 K, bond dissociation enthalpies in kJ/mol, machine-learned potential, ±2 kJ/mol)

COCC(=O)NCOC(C)=O + ammonia (N) → CC(=O)OCN + COCC(N)=O; broken C-N in COCC(=O)NCOC(C)=O 427.9, N-H in ammonia (N) 448.6; formed C-N in CC(=O)OCN 378.1, N-H in COCC(N)=O 482.9; ΔH 876.5 - 861.0 = 15.5 kJ/mol

COC(=O)c1c[nH]c(Cl)n1 + water (O) → methanol (CO) + O=C(O)c1c[nH]c(Cl)n1; broken C-O in COC(=O)c1c[nH]c(Cl)n1 369.1, O-H in water (O) 496.4; formed C-O in methanol (CO) 384.1, O-H in O=C(O)c1c[nH]c(Cl)n1 466.3; ΔH 865.5 - 850.4 = 15.1 kJ/mol

CC(=O)COc1cccc(C(C)(C)C)c1 + ammonia (N) → methylamine (CN) + CC(=O)COc1cccc(C(C)C)c1; broken C-C in CC(=O)COc1cccc(C(C)(C)C)c1 317.4, N-H in ammonia (N) 448.6; formed C-N in methylamine (CN) 352.4, C-H in CC(=O)COc1cccc(C(C)C)c1 363.0; ΔH 766.0 - 715.4 = 50.6 kJ/mol